# Computed bonds broken and formed (gas phase, 298.15 K, bond dissociation enthalpies in kcal/mol, ±0.6 kcal/mol)

O=S(=O)(c1cc[nH]n1)c1nnco1 + methane (C) → CS(=O)(=O)c1nnco1 + c1cn[nH]c1: ΔH -2.4 kcal/mol
  broken: S-C in O=S(=O)(c1cc[nH]n1)c1nnco1 86.8, C-H in methane (C) 104.7
  formed: S-C in CS(=O)(=O)c1nnco1 76.4, C-H in c1cn[nH]c1 117.5